Bonds broken and formed, computed (gas phase, 298.15 K, bond dissociation enthalpies in kcal/mol, from a machine-learned potential, ±0.5 kcal/mol):

CP(C)COC(=O)CC=O + O -> O=CCO + CP(C)COC=O: ΔH 16.1 kcal/mol
  broken: C-C in CP(C)COC(=O)CC=O 84.0, O-H in O 118.6
  formed: C-O in O=CCO 88.3, C-H in CP(C)COC=O 98.2